## Isomers, computed (isolated molecules, 298.15 K)

### C14H23ClFNOSi (±0.3 kcal/mol)

isomer	relative enthalpy (kcal/mol)
C#C[C@@H](C)N1[C@@H]2C[C@@H](F)CO[C@@H]2[C@H](Cl)[C@@H]1[Si](C)(C)C	0.0
C#C[C@@H](C)N1[C@@H]2C[C@@H](F)CO[C@H]2[C@H](Cl)[C@@H]1[Si](C)(C)C	0.0
C#C[C@@H](C)N1[C@@H]2C[C@@H](F)CO[C@H]2[C@H](Cl)[C@H]1[Si](C)(C)C	1.0
C#C[C@@H](C)N1[C@@H]2C[C@@H](F)CO[C@@H]2[C@@H](Cl)[C@H]1[Si](C)(C)C	1.1

### C12H12O2 (±0.6 kcal/mol)

isomer	relative enthalpy (kcal/mol)
OCCc1ccc2ccc(O)cc2c1	0.0
C=Cc1ccc2c(c1C(=O)O)CCC2	0.8
C#Cc1ccccc1CCC(=O)OC	36.2

### C9H17O3P (±0.2 kcal/mol)

isomer	relative enthalpy (kcal/mol)
O=P(O)(O)[C@@H]1CCC[C@H](C2CC2)C1	0.0
O=P(O)(O)[C@@H]1CCC[C@@H](C2CC2)C1	2.4